## Conformers (computed, isolated molecules, atoms numbered as in the SMILES, hydrogens last, ±0.4 kJ/mol)

### OB(OCCCc1ccc2c(c1)CCC2)c1nn[nH]n1

| conformer | shape | ΔE (kJ/mol) |
| --- | --- | --- |
| 1 | H21-O1-B2-O3 179°; O1-B2-O3-C4 -3°; B2-O3-C4-C5 -166°; O3-C4-C5-C6 58°; C4-C5-C6-C7 56° | 0.0 |
| 2 | H21-O1-B2-O3 -179°; O1-B2-O3-C4 -1°; B2-O3-C4-C5 146°; O3-C4-C5-C6 57°; C4-C5-C6-C7 59° | 0.9 |
| 3 | H21-O1-B2-O3 -180°; O1-B2-O3-C4 180°; B2-O3-C4-C5 -126°; O3-C4-C5-C6 -57°; C4-C5-C6-C7 -59° | 10.6 |
| 4 | H21-O1-B2-O3 0°; O1-B2-O3-C4 -11°; B2-O3-C4-C5 -145°; O3-C4-C5-C6 54°; C4-C5-C6-C7 48° | 15.9 |
| 5 | H21-O1-B2-O3 2°; O1-B2-O3-C4 -177°; B2-O3-C4-C5 -96°; O3-C4-C5-C6 -57°; C4-C5-C6-C7 -59° | 17.1 |

### CSCOC(=O)[C@H](N)CN

| conformer | shape | ΔE (kJ/mol) |
| --- | --- | --- |
| 1 | C1-S2-C3-O4 -71°; S2-C3-O4-C5 -84°; C3-O4-C5-O6 -4°; O4-C5-C7-N8 -166°; C5-C7-N8-H17 75° | 0.0 |
| 2 | C1-S2-C3-O4 70°; S2-C3-O4-C5 -170°; C3-O4-C5-O6 -1°; O4-C5-C7-N8 -37°; C5-C7-N8-H17 -70° | 3.2 |
| 3 | C1-S2-C3-O4 -68°; S2-C3-O4-C5 -173°; C3-O4-C5-O6 2°; O4-C5-C7-N8 -162°; C5-C7-N8-H17 79° | 3.3 |
| 4 | C1-S2-C3-O4 -71°; S2-C3-O4-C5 -177°; C3-O4-C5-O6 -1°; O4-C5-C7-N8 -55°; C5-C7-N8-H17 173° | 9.9 |
| 5 | C1-S2-C3-O4 67°; S2-C3-O4-C5 171°; C3-O4-C5-O6 0°; O4-C5-C7-N8 -176°; C5-C7-N8-H17 -59° | 10.1 |

### O=C(O)CCC(=O)F

| conformer | shape | ΔE (kJ/mol) |
| --- | --- | --- |
| 1 | O1-C2-O3-H9 0°; O1-C2-C4-C5 10°; C2-C4-C5-C6 70°; C4-C5-C6-O7 8° | 0.0 |
| 2 | O1-C2-O3-H9 0°; O1-C2-C4-C5 0°; C2-C4-C5-C6 -180°; C4-C5-C6-O7 0° | 2.3 |
| 3 | O1-C2-O3-H9 -2°; O1-C2-C4-C5 157°; C2-C4-C5-C6 -63°; C4-C5-C6-O7 -2° | 6.5 |
| 4 | O1-C2-O3-H9 0°; O1-C2-C4-C5 -2°; C2-C4-C5-C6 59°; C4-C5-C6-O7 -151° | 6.5 |

### C[Si](C)(C)CC(=O)C(=O)CCF

| conformer | shape | ΔE (kJ/mol) |
| --- | --- | --- |
| 1 | C1-Si2-C5-C6 -49°; Si2-C5-C6-O7 95°; C5-C6-C8-O9 -18°; C6-C8-C10-C11 -59°; C8-C10-C11-F12 -53° | 0.0 |
| 2 | C1-Si2-C5-C6 177°; Si2-C5-C6-O7 89°; C5-C6-C8-O9 -10°; C6-C8-C10-C11 -65°; C8-C10-C11-F12 -58° | 0.1 |
| 3 | C1-Si2-C5-C6 -55°; Si2-C5-C6-O7 -89°; C5-C6-C8-O9 12°; C6-C8-C10-C11 153°; C8-C10-C11-F12 -69° | 0.1 |
| 4 | C1-Si2-C5-C6 170°; Si2-C5-C6-O7 86°; C5-C6-C8-O9 -4°; C6-C8-C10-C11 -179°; C8-C10-C11-F12 180° | 1.1 |

### CC(=O)c1ncccc1/N=C/c1ccnnn1

| conformer | shape | ΔE (kJ/mol) |
| --- | --- | --- |
| 1 | C1-C2-C4-N5 -18°; C8-C9-N10-C11 -58°; N10-C11-C12-C13 10° | 0.0 |
| 2 | C1-C2-C4-N5 -29°; C8-C9-N10-C11 -117°; N10-C11-C12-C13 161° | 22.0 |

### CCc1cccc(C(=O)OCC2CC2)c1

| conformer | shape | ΔE (kJ/mol) |
| --- | --- | --- |
| 1 | C1-C2-C3-C4 -88°; C6-C7-C8-O9 -178°; C7-C8-O10-C11 -178°; C8-O10-C11-C12 94°; O10-C11-C12-C13 -85° | 0.0 |
| 2 | C1-C2-C3-C4 -91°; C6-C7-C8-O9 174°; C7-C8-O10-C11 177°; C8-O10-C11-C12 -94°; O10-C11-C12-C13 155° | 0.2 |
| 3 | C1-C2-C3-C4 -98°; C6-C7-C8-O9 -177°; C7-C8-O10-C11 -179°; C8-O10-C11-C12 79°; O10-C11-C12-C13 77° | 0.2 |
| 4 | C1-C2-C3-C4 -94°; C6-C7-C8-O9 180°; C7-C8-O10-C11 -179°; C8-O10-C11-C12 -179°; O10-C11-C12-C13 152° | 0.5 |
| 5 | C1-C2-C3-C4 90°; C6-C7-C8-O9 1°; C7-C8-O10-C11 179°; C8-O10-C11-C12 -177°; O10-C11-C12-C13 -82° | 0.8 |